Calculated enthalpies of isomers (gas phase, 298.15 K)

**C7H5F3N2 (±2 kJ/mol)**

| isomer | ΔH relative to the lowest isomer listed (kJ/mol) |
| --- | --- |
| C=Cc1ncc(C(F)(F)F)cn1 | 26.6 |
| C=Cc1ccc(C(F)(F)F)nn1 | 124.9 |
| N#CCc1ccc(C(F)(F)F)[nH]1 | 0.0 |
| C#CCc1cnc(C(F)(F)F)[nH]1 | 137.8 |
| CC#Cc1cc(C(F)(F)F)n[nH]1 | 154.3 |
| C#CCc1cc(C(F)(F)F)[nH]n1 | 183.1 |
| C=Cc1cnc(C(F)(F)F)cn1 | 46.8 |
| C=Cc1nccc(C(F)(F)F)n1 | 25.2 |
| C=Cc1cnc(C(F)(F)F)nc1 | 43.7 |
| C=Cc1ccnc(C(F)(F)F)n1 | 30.5 |

**C14H7N5OS2 (±4 kJ/mol)**

| isomer | ΔH relative to the lowest isomer listed (kJ/mol) |
| --- | --- |
| ONc1snnc1C#Cc1ncnc2c1sc1ccccc12 | 0.0 |
| O/N=C/c1cc(C#Cc2csnn2)sc1C#Cc1cn[nH]c1 | 245.2 |

**C17H29BF2O4 (±1.4 kJ/mol)**

| isomer | ΔH relative to the lowest isomer listed (kJ/mol) |
| --- | --- |
| CCO[C@H]1CCC[C@H](/C(=C\[C@@H]2[C@H](OCC)[C@@H]2C(F)F)B(O)O)CC1 | 10.7 |
| CCO[C@H]1CCC[C@H](/C(=C/[C@@H]2[C@@H](OCC)[C@@H]2C(F)F)B(O)O)CC1 | 0.0 |
| CCO[C@H]1CCC[C@H](/C(=C/[C@@H]2[C@H](OCC)[C@@H]2C(F)F)B(O)O)CC1 | 11.4 |
| CCO[C@H]1CCC[C@H](/C(=C\[C@@H]2[C@@H](OCC)[C@H]2C(F)F)B(O)O)CC1 | 0.5 |